Acidities, computed (gas phase, 298.15 K, from a machine-learned potential, ±0.6 kcal/mol)

**N#Cc1ccc(CC(=O)C=CO)cc1**

ion formed,atom,deprotonation enthalpy (kcal/mol)
N#Cc1ccc([CH-]C(=O)C=CO)cc1,C,328.8
N#Cc1ccc(CC(=O)C=C[O-])cc1,O,328.8

**NC(=O)C(O)=CC(=O)CC1CC1**

ion formed,atom,deprotonation enthalpy (kcal/mol)
NC(=O)C([O-])=CC(=O)CC1CC1,O,332.9
[NH-]C(=O)C(O)=CC(=O)CC1CC1,N,343.6
NC(=O)C(O)=CC(=O)[CH-]C1CC1,C,346.7